Calculated electron affinities of radicals (gas phase, 298.15 K, ±0.5 kcal/mol)

radical	anion	electron affinity (kcal/mol)
OC([S])c1ccno1	OC([S-])c1ccno1	68.1
COC(=O)C(=O)B([O])O	COC(=O)C(=O)B([O-])O	85.8
COC1C[N]C1P(C)C	COC1C[N-]C1P(C)C	25.0
[NH]Nc1nc(CO)ns1	[NH-]Nc1nc(CO)ns1	37.9
N[N]c1nc(CO)ns1	N[N-]c1nc(CO)ns1	52.2
NNc1nc(C[O])ns1	NNc1nc(C[O-])ns1	50.7